Reaction energies (calculated, gas phase, 298.15 K, ±0.6 kcal/mol):

reaction: type | heat of reaction (kcal/mol)
c1nnnc2c1OCC2 + chlorine, ClCl → ClC1COc2cnnnc21 + hydrogen chloride, Cl: chlorination of a saturated carbon | -26.1
c1nnnc2c1OCC2 + nitric acid, O[N+](=O)[O-] → O=[N+]([O-])c1nnnc2c1OCC2 + water, O: nitration of the aromatic ring with nitric acid | -21.5
c1nnnc2c1OCC2 + chlorine, ClCl → Clc1nnnc2c1OCC2 + hydrogen chloride, Cl: chlorination of the aromatic ring | -28.2
c1nnnc2c1OCC2 + chlorine, ClCl → ClC1Cc2nnncc2O1 + hydrogen chloride, Cl: chlorination of a saturated carbon | -30.2